## Geometry and vibrations of C=C[C@@H](CCl)OC(=O)CCC(C)=O, C9H13ClO3 (calculated, gas phase, Å, at the energy minimum)

26
C9H13ClO3
C 0.572 0.769 1.616
H 1.583 0.676 2.012
Cl 3.877 -1.329 -1.221
C 2.811 -0.387 -2.291
H -0.896 -1.270 -2.968
H -0.340 0.879 3.562
C -1.879 0.625 2.137
H 3.205 0.625 -2.334
H 2.854 -0.841 -3.276
O 1.393 0.328 -0.541
C 0.480 -0.063 0.366
H -2.876 -0.421 3.723
H -1.255 0.254 -3.952
O -2.102 1.547 1.384
H 0.426 1.811 1.335
H 0.743 1.324 -3.022
H -3.941 0.122 2.394
C -2.965 -0.280 2.645
H 1.043 -1.405 -1.613
H -0.376 -0.727 2.852
H -2.836 -1.257 2.177
O -0.298 -0.967 0.195
C -0.614 -0.267 -3.257
C 0.477 0.307 -2.756
C -0.471 0.333 2.624
C 1.385 -0.387 -1.791

Harmonic vibrations (cm^-1): 14, 28, 38, 50, 66, 94, 105, 151, 166, 180, 240, 286, 296, 336, 362, 420, 443, 479, 527, 558, 622, 672, 690, 776, 792, 832, 872, 927, 956, 959, 964, 1006, 1011, 1043, 1045, 1094, 1118, 1161, 1192, 1217, 1229, 1236, 1266, 1283, 1321, 1354, 1369, 1381, 1402, 1417, 1456, 1463, 1468, 1475, 1480, 1486, 1695, 1778, 1791, 3041, 3047, 3074, 3092, 3104, 3108, 3113, 3123, 3150, 3160, 3163, 3164, 3246
Zero-point energy: 548.6 kJ/mol
Entropy at 298.15 K (vibrations below 60 cm^-1 counted as 60): 521.0 J/(mol K)
Rotational constants (GHz): 1.162, 0.345, 0.293